**Conformers, calculated (isolated molecules, atoms numbered as in the SMILES, hydrogens last, machine-learned potential, ±0.1 kcal/mol)**

CC(=O)OCC(=O)OCCO:

conformer: shape | ΔE (kcal/mol)
1: C1-C2-O4-C5 176°; C2-O4-C5-C6 -64°; O4-C5-C6-O7 168°; C5-C6-O8-C9 171°; C6-O8-C9-C10 -77°; hydrogen bond O11-H···O3 2.05 Å | 0.00
2: C1-C2-O4-C5 177°; C2-O4-C5-C6 -64°; O4-C5-C6-O7 169°; C5-C6-O8-C9 170°; C6-O8-C9-C10 -77°; hydrogen bond O11-H···O3 2.05 Å | 0.03
3: C1-C2-O4-C5 176°; C2-O4-C5-C6 -72°; O4-C5-C6-O7 -8°; C5-C6-O8-C9 -175°; C6-O8-C9-C10 -73°; hydrogen bond O11-H···O7 1.92 Å | 1.96
4: C1-C2-O4-C5 179°; C2-O4-C5-C6 -67°; O4-C5-C6-O7 165°; C5-C6-O8-C9 -178°; C6-O8-C9-C10 -68°; hydrogen bond O11-H···O7 1.96 Å | 2.50
5: C1-C2-O4-C5 176°; C2-O4-C5-C6 -73°; O4-C5-C6-O7 -5°; C5-C6-O8-C9 -180°; C6-O8-C9-C10 -87° | 2.65

CC(=O)OCC(=O)OCCc1ccccc1:

1: C1-C2-O4-C5 173°; C2-O4-C5-C6 -71°; O4-C5-C6-O7 165°; C5-C6-O8-C9 -178°; C6-O8-C9-C10 -90° | 0.00
2: C1-C2-O4-C5 -175°; C2-O4-C5-C6 71°; O4-C5-C6-O7 8°; C5-C6-O8-C9 179°; C6-O8-C9-C10 -82° | 0.41
3: C1-C2-O4-C5 174°; C2-O4-C5-C6 -73°; O4-C5-C6-O7 -5°; C5-C6-O8-C9 179°; C6-O8-C9-C10 -81° | 0.65
4: C1-C2-O4-C5 179°; C2-O4-C5-C6 -67°; O4-C5-C6-O7 165°; C5-C6-O8-C9 176°; C6-O8-C9-C10 -81° | 1.03
5: C1-C2-O4-C5 173°; C2-O4-C5-C6 -73°; O4-C5-C6-O7 -2°; C5-C6-O8-C9 -179°; C6-O8-C9-C10 177° | 1.29

CC(=O)OCC(=O)OCCl:

1: C1-C2-O4-C5 176°; C2-O4-C5-C6 -71°; O4-C5-C6-O7 -9°; C5-C6-O8-C9 179°; C6-O8-C9-Cl10 -178° | 0.00
2: C1-C2-O4-C5 177°; C2-O4-C5-C6 -66°; O4-C5-C6-O7 165°; C5-C6-O8-C9 178°; C6-O8-C9-Cl10 -180° | 0.47
3: C1-C2-O4-C5 -180°; C2-O4-C5-C6 180°; O4-C5-C6-O7 0°; C5-C6-O8-C9 180°; C6-O8-C9-Cl10 179° | 2.15
4: C1-C2-O4-C5 179°; C2-O4-C5-C6 -164°; O4-C5-C6-O7 -154°; C5-C6-O8-C9 178°; C6-O8-C9-Cl10 -177° | 2.75

CC(=O)OCC(=O)OCF:

1: C1-C2-O4-C5 175°; C2-O4-C5-C6 -72°; O4-C5-C6-O7 -8°; C5-C6-O8-C9 177°; C6-O8-C9-F10 -84° | 0.00
2: C1-C2-O4-C5 175°; C2-O4-C5-C6 -75°; O4-C5-C6-O7 1°; C5-C6-O8-C9 -177°; C6-O8-C9-F10 85° | 0.60
3: C1-C2-O4-C5 -179°; C2-O4-C5-C6 68°; O4-C5-C6-O7 -167°; C5-C6-O8-C9 178°; C6-O8-C9-F10 -85° | 1.01
4: C1-C2-O4-C5 -179°; C2-O4-C5-C6 70°; O4-C5-C6-O7 -168°; C5-C6-O8-C9 -179°; C6-O8-C9-F10 85° | 1.74